Isomers of C15H24ClN3O, calculated (gas phase, 298.15 K, machine-learned potential, ±4 kJ/mol)

| isomer | enthalpy above the lowest of these (kJ/mol) |
| --- | --- |
| CCO[C@@H]1CCC[C@]1(Cl)NCc1ccnc(N(C)C)c1 | 0.0 |
| CCNc1ccccc1CO[C@@]1(Cl)CCC[C@@H](NN)C1 | 36.2 |